Reaction energies (computed, gas phase, 298.15 K, from a machine-learned potential, ±3 kJ/mol)

reaction: type; reaction enthalpy (kJ/mol)
- C=CC1CCN(OC)C(=O)C1 + C=CC=C (1,3-butadiene) ⇌ CON1CCC(C2CC=CCC2)CC1=O: Diels-Alder reaction with 1,3-butadiene; -163
- C=CC1CCN(OC)C(=O)C1 + BrBr (bromine) ⇌ CON1CCC(C(Br)CBr)CC1=O: addition of bromine to the C=C bond; -123